# Conformers, calculated (isolated molecules, atoms numbered as in the SMILES, hydrogens last, ±0.4 kJ/mol)

## CCO[C@H](C(C)=O)[P@](C)[C@H]1C[C@@H](C(=O)O)c2[nH]cnc2S1

| conformer | shape | energy above the lowest (kJ/mol) |
| --- | --- | --- |
| 1 | C1-C2-O3-C4 -178°; C2-O3-C4-C5 -74°; O3-C4-C5-C6 171°; O3-C4-P8-C9 54°; C4-P8-C10-C11 176° | 0.00 |
| 2 | C1-C2-O3-C4 -178°; C2-O3-C4-C5 -74°; O3-C4-C5-C6 162°; O3-C4-P8-C9 49°; C4-P8-C10-C11 177°; hydrogen bond N17-H···O14 2.21 Å | 2.43 |
| 3 | C1-C2-O3-C4 -176°; C2-O3-C4-C5 -68°; O3-C4-C5-C6 160°; O3-C4-P8-C9 52°; C4-P8-C10-C11 79°; hydrogen bond N17-H···O14 2.20 Å | 10.10 |
| 4 | C1-C2-O3-C4 178°; C2-O3-C4-C5 -80°; O3-C4-C5-C6 -29°; O3-C4-P8-C9 -74°; C4-P8-C10-C11 58° | 10.28 |
| 5 | C1-C2-O3-C4 -83°; C2-O3-C4-C5 -82°; O3-C4-C5-C6 -26°; O3-C4-P8-C9 -75°; C4-P8-C10-C11 58°; hydrogen bond N17-H···O14 2.20 Å | 11.25 |

## CCO[C@H](C(C)=O)[P@](C)[C@@H]1C[C@@H](C(=O)O)c2[nH]cnc2S1

| conformer | shape | energy above the lowest (kJ/mol) |
| --- | --- | --- |
| 1 | C1-C2-O3-C4 -179°; C2-O3-C4-C5 -70°; O3-C4-C5-C6 165°; O3-C4-P8-C9 56°; C4-P8-C10-C11 -61° | 0.00 |
| 2 | C1-C2-O3-C4 71°; C2-O3-C4-C5 -107°; O3-C4-C5-C6 -23°; O3-C4-P8-C9 -58°; C4-P8-C10-C11 -165°; hydrogen bond N17-H···O14 2.22 Å | 1.45 |
| 3 | C1-C2-O3-C4 -175°; C2-O3-C4-C5 -72°; O3-C4-C5-C6 173°; O3-C4-P8-C9 50°; C4-P8-C10-C11 -80° | 5.26 |
| 4 | C1-C2-O3-C4 -78°; C2-O3-C4-C5 -69°; O3-C4-C5-C6 -35°; O3-C4-P8-C9 47°; C4-P8-C10-C11 -62°; hydrogen bond N17-H···O14 2.24 Å | 5.35 |
| 5 | C1-C2-O3-C4 69°; C2-O3-C4-C5 -89°; O3-C4-C5-C6 156°; O3-C4-P8-C9 43°; C4-P8-C10-C11 -87° | 7.92 |

## CCO[C@H](C(C)=O)[P@@](C)[C@H]1C[C@@H](C(=O)O)c2[nH]cnc2S1

| conformer | shape | energy above the lowest (kJ/mol) |
| --- | --- | --- |
| 1 | C1-C2-O3-C4 -180°; C2-O3-C4-C5 -155°; O3-C4-C5-C6 -13°; O3-C4-P8-C9 76°; C4-P8-C10-C11 70° | 0.00 |
| 2 | C1-C2-O3-C4 -178°; C2-O3-C4-C5 -86°; O3-C4-C5-C6 -22°; O3-C4-P8-C9 -160°; C4-P8-C10-C11 -172°; hydrogen bond N17-H···O14 2.22 Å | 3.13 |
| 3 | C1-C2-O3-C4 -179°; C2-O3-C4-C5 -154°; O3-C4-C5-C6 -15°; O3-C4-P8-C9 73°; C4-P8-C10-C11 69°; hydrogen bond N17-H···O14 2.20 Å | 5.12 |
| 4 | C1-C2-O3-C4 180°; C2-O3-C4-C5 -73°; O3-C4-C5-C6 172°; O3-C4-P8-C9 -53°; C4-P8-C10-C11 88° | 10.18 |
| 5 | C1-C2-O3-C4 177°; C2-O3-C4-C5 -87°; O3-C4-C5-C6 -19°; O3-C4-P8-C9 67°; C4-P8-C10-C11 70° | 10.74 |